**Calculated effects of one substituent (isolated molecules, 298.15 K, ±0.4 kcal/mol)**

Bond dissociation enthalpy:

| substituent | molecule | product | bond dissociation enthalpy (kcal/mol) |
| --- | --- | --- | --- |
| methylthio | CSCCC(C)Cl | CS[CH]CC(C)Cl + [H] | 92.8 |
| methoxy | COCCC(C)Cl | CO[CH]CC(C)Cl + [H] | 95.4 |
| hydroxymethyl | CC(Cl)CCCO | CC(Cl)C[CH]CO + [H] | 99.5 |
| methylsulfonyl | CC(Cl)CCS(C)(=O)=O | CC(Cl)C[CH]S(C)(=O)=O + [H] | 100.2 |
| trifluoromethyl | CC(Cl)CCC(F)(F)F | CC(Cl)C[CH]C(F)(F)F + [H] | 102.4 |

| substituent | molecule | product | bond dissociation enthalpy (kcal/mol) |
| --- | --- | --- | --- |
| 4-methylphenyl | Cc1ccc(C(CO)Cc2cccs2)cc1 | Cc1ccc([C](CO)Cc2cccs2)cc1 + [H] | 89.2 |
| acetyl | CC(=O)C(CO)Cc1cccs1 | CC(=O)[C](CO)Cc1cccs1 + [H] | 92.1 |
| dimethylphosphino | CP(C)C(CO)Cc1cccs1 | CP(C)[C](CO)Cc1cccs1 + [H] | 93.3 |
| isopropyl | CC(C)C(CO)Cc1cccs1 | CC(C)[C](CO)Cc1cccs1 + [H] | 97.2 |
| cyclobutyl | OCC(Cc1cccs1)C1CCC1 | OC[C](Cc1cccs1)C1CCC1 + [H] | 97.7 |

Proton affinity:

| substituent | molecule | product | proton affinity (kcal/mol) |
| --- | --- | --- | --- |
| bromo | NC(CCl)CBr | [NH3+]C(CCl)CBr | 214.2 |
| H | CC(N)CCl | CC([NH3+])CCl | 216.8 |
| mercapto | NC(CS)CCl | [NH3+]C(CS)CCl | 217.1 |
| methylsulfonyl | CS(=O)(=O)CC(N)CCl | CS(=O)(=O)CC([NH3+])CCl | 220.8 |
| methoxycarbonyl | COC(=O)CC(N)CCl | COC(=O)CC([NH3+])CCl | 224.6 |